Calculated positions (pm), relaxed molecules. Atoms in no particular order

30
C11H16O3
C -29.8 -54.7 41.4
C 116.7 85.1 -107.6
H -15.7 158.7 39.0
C -133.4 103.3 -127.0
C 151.8 -297.3 226.9
H -129.5 -59.1 85.8
O -81.5 -89.0 -261.2
C 57.1 -203.9 222.2
H -362.0 42.4 -275.9
C -153.3 6.8 -242.0
C 55.5 37.1 257.3
C -14.4 77.7 -34.6
H 248.4 -281.6 180.8
H -226.0 103.2 -68.7
H -126.2 203.5 -170.3
H -277.3 -39.0 -409.9
H 151.5 148.1 372.0
H 132.7 11.3 -185.3
H -39.2 -221.2 269.2
O 173.2 83.9 303.2
H 134.9 -391.7 276.5
C 73.3 -71.2 153.2
H -255.1 135.1 -379.7
H 174.4 -63.8 113.3
O -50.5 76.9 298.4
C 211.2 174.9 -80.2
H 197.6 248.8 -2.1
C -269.5 37.5 -333.2
H 304.8 176.7 -134.4
H -19.9 -138.4 -27.5

Bonds of each atom but hydrogen, with their lengths:
C1: H6 109.2, C12 153.4, C22 153.0, H30 108.9
C2: C12 150.2, H18 108.4, C26 133.2
C4: C10 151.4, C12 152.8, H14 109.4, H15 109.4
C5: C8 133.1, H13 108.2, H21 108.0
O7: C10 121.2
C8: C5 133.1, H19 108.5, C22 150.4
C10: C4 151.4, O7 121.2, C28 150.9
C11: O20 134.7, C22 151.3, O25 120.5
C12: C1 153.4, C2 150.2, H3 109.5, C4 152.8
O20: C11 134.7, H17 96.6
C22: C1 153.0, C8 150.4, C11 151.3, H24 108.9
O25: C11 120.5
C26: C2 133.2, H27 108.4, H29 108.2
C28: H9 108.9, C10 150.9, H16 108.6, H23 109.1

Double bonds: C2=C26, C5=C8, O7=C10, C11=O25

C12 [C@@H]: H3, C4, C1 clockwise seen from C2
C22 [C@H]: H24, C8, C11 anticlockwise seen from C1

SMILES: C=C[C@@H](CC(C)=O)C[C@H](C=C)C(=O)O

Atoms in the order of the SMILES: C26, C2, C12, C4, C10, C28, O7, C1, C22, C8, C5, C11, O25, O20

---

14
C5H6F2O
F -32.1 189.0 -198.3
H 68.0 -135.7 178.3
C -88.8 -26.1 70.7
H 197.2 3.5 19.4
C 22.6 -128.6 79.7
C -17.3 55.4 -8.0
C 102.9 -36.1 -17.9
H -140.7 230.0 -36.5
H 118.2 -81.3 -115.8
H -47.3 -257.4 -46.3
H -187.3 -20.2 115.0
O -4.1 -260.4 39.4
C -42.7 190.6 -62.6
F 51.6 277.6 -17.2

Bonds of each atom but hydrogen, with their lengths:
F1: C13 136.1
C3: C5 151.6, C6 134.0, H11 108.2
C5: H2 108.8, C3 151.6, C7 156.6, O12 140.4
C6: C3 134.0, C7 151.4, C13 148.0
C7: H4 108.9, C5 156.6, C6 151.4, H9 108.9
O12: C5 140.4, H10 96.0
C13: F1 136.1, C6 148.0, H8 108.8, F14 136.1
F14: C13 136.1

Double bond: C3=C6

SMILES: O[C@@H]1C=C(C(F)F)C1

Atoms in the order of the SMILES: O12, C5, C3, C6, C13, F14, F1, C7

---

22
C8H11ClOS
H 190.3 -262.4 16.8
C 52.0 208.4 -91.0
H -50.9 197.7 -123.1
C 150.0 -293.7 -79.1
H -156.7 246.8 104.9
C -148.4 139.4 116.8
H -252.6 -43.6 131.0
H -355.6 108.8 109.0
C 35.7 -208.7 -121.3
H -1.5 -223.5 -221.9
O 71.1 299.3 18.3
S 17.5 -88.3 123.9
C -23.3 -116.5 -44.4
H 126.4 214.9 -169.3
H 24.8 113.8 236.2
H -106.3 -58.5 -82.7
H 194.4 131.4 56.5
C 91.0 159.8 40.8
H 123.7 -398.9 -75.0
C -6.8 91.3 133.8
C -257.9 63.7 118.7
Cl 283.1 -280.9 -198.9

Bonds of each atom but hydrogen, with their lengths:
C2: H3 108.3, O11 143.4, H14 108.2, C18 145.8
C4: H1 108.6, C9 148.6, H19 108.5, Cl22 179.5
C6: H5 108.4, C20 150.5, C21 133.1
C9: C4 148.6, H10 108.3, C13 133.8
O11: C2 143.4, C18 142.7
S12: C13 175.5, C20 181.5
C13: C9 133.8, S12 175.5, H16 108.3
C18: C2 145.8, O11 142.7, H17 108.4, C20 151.3
C20: C6 150.5, S12 181.5, H15 109.5, C18 151.3
C21: C6 133.1, H7 108.1, H8 108.0
Cl22: C4 179.5

Double bonds: C6=C21, C9=C13

C20 [C@@H]: H15, S12, C18 clockwise seen from C6
C13=C9 Z: S12 and C4 on the same side

SMILES: C=C[C@@H](S/C=C\CCl)[C@H]1CO1

Atoms in the order of the SMILES: C21, C6, C20, S12, C13, C9, C4, Cl22, C18, C2, O11

---

20
C6H6F3NO4
H 105.9 79.8 461.7
H 172.3 198.8 347.7
F -179.0 -79.6 -343.5
H -133.9 3.3 78.3
O -26.9 154.4 172.7
H -128.4 162.3 -0.9
O -3.8 -29.2 -132.7
C 26.0 70.8 265.8
F -139.7 -254.5 -223.9
O 161.3 68.4 -8.7
N 95.8 -68.4 -222.6
F -109.8 -260.8 -437.0
H 116.1 -176.3 -389.4
C 46.7 -141.6 -314.3
C -71.1 89.2 55.7
H 11.2 223.5 413.7
O 26.5 -48.6 252.8
C 46.8 44.2 -27.7
C 82.0 147.9 380.9
C -97.8 -184.0 -328.5

Bonds of each atom but hydrogen, with their lengths:
F3: C20 133.1
O5: C8 135.8, C15 141.0
O7: N11 139.8, C18 137.7
C8: O5 135.8, O17 120.1, C19 149.4
F9: C20 132.9
O10: C18 118.6
N11: O7 139.8, C14 127.2
F12: C20 133.5
C14: N11 127.2, H13 108.0, C20 151.3
C15: H4 108.8, O5 141.0, H6 108.8, C18 151.3
O17: C8 120.1
C18: O7 137.7, O10 118.6, C15 151.3
C19: H1 108.3, H2 108.8, C8 149.4, H16 108.6
C20: F3 133.1, F9 132.9, F12 133.5, C14 151.3

Double bonds: C8=O17, O10=C18, N11=C14

N11=C14 Z: O7 and C20 on the same side

SMILES: CC(=O)OCC(=O)O/N=C\C(F)(F)F

Atoms in the order of the SMILES: C19, C8, O17, O5, C15, C18, O10, O7, N11, C14, C20, F12, F3, F9

---

21
C9H11N
H 130.6 243.8 303.2
H -6.9 192.3 -111.6
C -75.6 -133.7 -54.3
H 177.1 -170.3 48.9
C -164.2 -156.2 -159.1
H -206.7 -254.7 -172.8
H 194.7 90.5 302.2
H 252.7 -64.7 166.8
C 156.6 -100.1 129.4
N 163.3 167.9 246.0
C -141.9 72.9 -226.6
H -51.2 -215.1 12.7
H 107.8 -155.6 210.0
H -165.8 153.6 -294.5
C -19.1 -7.4 -33.0
C -198.2 -53.0 -245.6
H -266.7 -70.5 -327.4
C -53.0 95.0 -122.3
C 72.6 14.7 80.2
H 15.9 216.1 106.6
C 78.0 134.5 140.9

Bonds of each atom but hydrogen, with their lengths:
C3: C5 139.1, H12 108.2, C15 140.0
C5: C3 139.1, H6 108.1, C16 138.9
C9: H4 108.8, H8 109.0, H13 109.4, C19 150.5
N10: H1 100.5, H7 100.7, C21 139.4
C11: H14 108.1, C16 139.2, C18 138.8
C15: C3 140.0, C18 140.0, C19 147.3
C16: C5 138.9, C11 139.2, H17 108.1
C18: H2 108.2, C11 138.8, C15 140.0
C19: C9 150.5, C15 147.3, C21 134.4
C21: N10 139.4, C19 134.4, H20 108.1

Double bond: C19=C21
Aromatic bonds: C3:C5, C3:C15, C5:C16, C11:C16, C11:C18, C15:C18

C19=C21 E: C15 and N10 on opposite sides

SMILES: C/C(=C\N)c1ccccc1

Atoms in the order of the SMILES: C9, C19, C21, N10, C15, C3, C5, C16, C11, C18

---

14
C5H7NO
H 112.6 -211.3 85.1
H 113.2 -13.4 -149.0
C 41.2 -7.9 121.5
H 104.9 1.2 209.6
H -58.5 252.5 -64.3
O -266.4 115.4 -121.1
C -177.4 70.7 -52.3
C 96.5 -116.9 34.3
H -57.6 -37.5 158.1
C 125.8 -106.1 -95.1
H -180.5 -33.0 -16.0
N 39.9 122.4 56.4
H 164.9 -190.7 -149.6
C -58.6 154.4 -17.6

Bonds of each atom but hydrogen, with their lengths:
C3: H4 109.1, C8 150.1, H9 109.4, N12 145.7
O6: C7 121.0
C7: O6 121.0, H11 109.9, C14 149.4
C8: H1 108.4, C3 150.1, C10 133.1
C10: H2 108.0, C8 133.1, H13 108.0
N12: C3 145.7, C14 127.3
C14: H5 108.6, C7 149.4, N12 127.3

Double bonds: O6=C7, C8=C10, N12=C14

N12=C14 Z: C3 and C7 on the same side

SMILES: C=CC/N=C\C=O

Atoms in the order of the SMILES: C10, C8, C3, N12, C14, C7, O6